# Computed bond dissociation enthalpies of CSc1ccc(O)nn1 (gas phase, 298.15 K, from a machine-learned potential, ±2 kJ/mol)

| bond | radicals formed | bond dissociation enthalpy (kJ/mol) |
| --- | --- | --- |
| C-S | methyl radical, [CH3] + Oc1ccc([S])nn1 | 306.2 |
| C-S | C[S] + Oc1cc[c]nn1 | 359.5 |
| C-O | CSc1cc[c]nn1 + hydroxyl radical, [OH] | 481.6 |
| C-H | [CH2]Sc1ccc(O)nn1 + hydrogen atom, [H] | 398.0 |
| C-H | CSc1[c]cc(O)nn1 + hydrogen atom, [H] | 469.6 |
| C-H | CSc1c[c]c(O)nn1 + hydrogen atom, [H] | 473.5 |
| O-H | CSc1ccc([O])nn1 + hydrogen atom, [H] | 394.5 |